**Calculated reaction enthalpies from bond strengths (isolated molecules, 298.15 K, bond dissociation enthalpies in kcal/mol, ±0.6 kcal/mol)**

CC(=O)Nc1ccc2ccc(C)cc2n1 + methane (C) → CCc1ccc2ccc(NC(C)=O)nc2c1 + hydrogen ([H][H]): ΔH 12.8 kcal/mol
  broken: C-H in CC(=O)Nc1ccc2ccc(C)cc2n1 89.2, C-H in methane (C) 104.7
  formed: C-C in CCc1ccc2ccc(NC(C)=O)nc2c1 77.0, H-H in hydrogen ([H][H]) 104.1

CC(=O)Nc1ccc2ccc(C)nc2c1 + methane (C) → acetone (CC(C)=O) + Cc1ccc2ccc(N)cc2n1: ΔH 12.2 kcal/mol
  broken: C-N in CC(=O)Nc1ccc2ccc(C)nc2c1 82.4, C-H in methane (C) 104.7
  formed: C-C in acetone (CC(C)=O) 84.2, N-H in Cc1ccc2ccc(N)cc2n1 90.7

CC(=O)Nc1ccc2ccc(F)cc2n1 + water (O) → acetic acid (CC(=O)O) + Nc1ccc2ccc(F)cc2n1: ΔH 0.6 kcal/mol
  broken: C-N in CC(=O)Nc1ccc2ccc(F)cc2n1 87.8, O-H in water (O) 118.6
  formed: C-O in acetic acid (CC(=O)O) 109.3, N-H in Nc1ccc2ccc(F)cc2n1 96.5